Calculated bond dissociation enthalpy by substituent (gas phase, 298.15 K, ±2 kJ/mol):

| substituent | molecule | product | bond dissociation enthalpy (kJ/mol) |
| --- | --- | --- | --- |
| difluoromethyl | COC(CO)CC(F)F | CO[C](CO)CC(F)F + [H] | 403 |
| 4-methoxyphenyl | COc1ccc(CC(CO)OC)cc1 | CO[C](CO)Cc1ccc(OC)cc1 + [H] | 396 |
| acetyl | COC(CO)CC(C)=O | CO[C](CO)CC(C)=O + [H] | 387 |
| methylthio | COC(CO)CSC | CO[C](CO)CSC + [H] | 399 |
| cyclobutyl | COC(CO)CC1CCC1 | CO[C](CO)CC1CCC1 + [H] | 405 |
| hydroxy | COC(CO)CO | CO[C](CO)CO + [H] | 395 |
| H | COC(C)CO | CO[C](C)CO + [H] | 403 |
| trifluoromethoxy | COC(CO)COC(F)(F)F | CO[C](CO)COC(F)(F)F + [H] | 400 |